# Ladder of single atoms of C and O, C9O8, calculated

Start (Å):
C (-0.05, -0.04, -0.04); C (0.04, 1.23, -0.09); C (-0.05, 2.56, -0.08); C (-0.05, 3.77, 0.01); C (0.01, 5.14, 0.01); C (-0.02, 6.38, 0.01); C (-0.07, 7.61, 0.06); O (2.68, -0.05, -0.03); O (2.62, 1.34, -0.01); O (2.58, 2.65, 0.03); O (2.66, 3.79, -0.04); O (2.62, 5.12, 0.13); O (2.71, 6.38, 0.06); O (2.71, 7.62, 0.01); C (1.31, 1.42, -0.05); O (1.35, 4.11, 0.06); C (1.31, 6.54, 0.05)

Relaxed: C9O5 and O3
Energy released: 4830 kJ/mol, ±2%

Heated to 2200 K, 1.5 ps at each temperature: C8O4, O3 and CO

* * *

# Snake of single atoms of Mg and O, Mg7O5

Start (Å):
O -0.02 -0.07 -0.05
Mg 1.00 1.65 0.06
O 2.65 2.43 0.00
Mg 3.98 1.30 0.05
O 4.87 -0.17 -0.05
Mg 5.86 -1.77 0.03
O 7.60 -2.55 -0.02
Mg 8.77 -1.09 -0.03
Mg 9.89 0.57 0.00
O 10.95 2.07 0.06
Mg 12.62 2.31 0.05
Mg 13.78 0.78 -0.03

Relaxed: Mg4O4 and Mg3O
Energy released: 699 kJ/mol, ±2%

Relaxed positions (Å):
O (-3.50, 0.37, 0.03); Mg (-1.64, 0.29, 0.03); O (0.13, 0.25, 0.03); Mg (1.93, 0.28, 0.03); O (3.71, 0.32, 0.03); Mg (5.50, 0.37, 0.03); O (7.29, 0.41, 0.02); Mg (9.08, 0.47, 0.01); Mg (11.89, 0.58, -0.01); O (13.68, 0.65, -0.02); Mg (15.47, 0.69, -0.04); Mg (18.44, 0.79, -0.07)

Heated to 2200 K, 1.5 ps at each temperature: Mg4O4, Mg2O and Mg